Computed bond dissociation enthalpy by substituent (gas phase, 298.15 K, ±0.5 kcal/mol)

substituent      molecule                 product                            bond dissociation enthalpy (kcal/mol)
cyclopropyl      O=C(NCCO)NCC1CC1         [NH]C(=O)NCC1CC1 + [CH2]CO         91.6
methoxycarbonyl  COC(=O)CNC(=O)NCCO       COC(=O)CNC([NH])=O + [CH2]CO       92.4
H                CNC(=O)NCCO              CNC([NH])=O + [CH2]CO              92.6
ethyl            CCCNC(=O)NCCO            CCCNC([NH])=O + [CH2]CO            92.6
acetyl           CC(=O)CNC(=O)NCCO        CC(=O)CNC([NH])=O + [CH2]CO        92.9
carbamoyl        NC(=O)CNC(=O)NCCO        [NH]C(=O)NCC(N)=O + [CH2]CO        92.9
methoxy          COCNC(=O)NCCO            COCNC([NH])=O + [CH2]CO            93.0
phenyl           O=C(NCCO)NCc1ccccc1      [NH]C(=O)NCc1ccccc1 + [CH2]CO      93.1
mercapto         O=C(NCS)NCCO             [NH]C(=O)NCS + [CH2]CO             93.1
amino            NCNC(=O)NCCO             [NH]C(=O)NCN + [CH2]CO             93.2
hydroxymethyl    O=C(NCCO)NCCO            [NH]C(=O)NCCO + [CH2]CO            93.5
methylthio       CSCNC(=O)NCCO            CSCNC([NH])=O + [CH2]CO            93.6
bromo            O=C(NCBr)NCCO            [NH]C(=O)NCBr + [CH2]CO            94.2
chloro           O=C(NCCl)NCCO            [NH]C(=O)NCCl + [CH2]CO            94.4
cyano            N#CCNC(=O)NCCO           N#CCNC([NH])=O + [CH2]CO           94.5
acetamido        CC(=O)NCNC(=O)NCCO       CC(=O)NCNC([NH])=O + [CH2]CO       94.6
formyl           O=CCNC(=O)NCCO           [NH]C(=O)NCC=O + [CH2]CO           94.6
dimethylamino    CN(C)CNC(=O)NCCO         CN(C)CNC([NH])=O + [CH2]CO         95.2
nitro            O=C(NCCO)NC[N+](=O)[O-]  [NH]C(=O)NC[N+](=O)[O-] + [CH2]CO  97.0
methylsulfonyl   CS(=O)(=O)CNC(=O)NCCO    CS(=O)(=O)CNC([NH])=O + [CH2]CO    97.1